## Conformers, calculated (gas phase, atoms numbered as in the SMILES, hydrogens last, ±0.4 kJ/mol)

### c1cnc2c(c1)[C@H]1NCCCO[C@H]1C2

| conformer | shape | relative energy (kJ/mol) |
| --- | --- | --- |
| 1 | differs in other angles | 0.0 |
| 2 | differs in other angles | 0.6 |
| 3 | differs in other angles | 6.7 |
| 4 | differs in other angles | 11.6 |

### c1cnc2c(c1)[C@H]1NCCCO[C@@H]1C2

| conformer | shape | relative energy (kJ/mol) |
| --- | --- | --- |
| 1 | differs in other angles | 0.0 |
| 2 | differs in other angles | 4.7 |
| 3 | differs in other angles | 6.2 |
| 4 | differs in other angles | 22.7 |

### c1cnc2c(c1)[C@H]1OCCCCC[C@H]1C2

| conformer | shape | relative energy (kJ/mol) |
| --- | --- | --- |
| 1 | differs in other angles | 0.0 |
| 2 | differs in other angles | 4.0 |
| 3 | differs in other angles | 5.5 |
| 4 | differs in other angles | 6.6 |
| 5 | differs in other angles | 11.9 |

### c1cnc2c(c1)[C@H]1OCCCCC[C@@H]1C2

| conformer | shape | relative energy (kJ/mol) |
| --- | --- | --- |
| 1 | differs in other angles | 0.0 |
| 2 | differs in other angles | 6.3 |
| 3 | differs in other angles | 7.6 |
| 4 | differs in other angles | 20.3 |